**Calculated electron affinities of radicals (gas phase, 298.15 K, machine-learned potential, ±2 kJ/mol)**

radical                       anion                          electron affinity (kJ/mol)
C[N]C(=O)c1cccc(C=O)c1        C[N-]C(=O)c1cccc(C=O)c1        306.2
C[N]C(=O)c1cccc(CO)c1         C[N-]C(=O)c1cccc(CO)c1         287.0
CNC(=O)c1cccc(C[O])c1         CNC(=O)c1cccc(C[O-])c1         238.0
C[N]C(=O)c1cccc(Cc2ccccc2)c1  C[N-]C(=O)c1cccc(Cc2ccccc2)c1  279.8
C[N]C(=O)c1cccc(Cl)c1         C[N-]C(=O)c1cccc(Cl)c1         295.1
C[N]C(=O)c1cccc(F)c1          C[N-]C(=O)c1cccc(F)c1          290.8
C[N]C(=O)c1cccc(N)c1          C[N-]C(=O)c1cccc(N)c1          269.3
CNC(=O)c1cccc([NH])c1         CNC(=O)c1cccc([NH-])c1         185.2
C[N]C(=O)c1cccc(NC(C)=O)c1    C[N-]C(=O)c1cccc(NC(C)=O)c1    289.1
CNC(=O)c1cccc([N]C(C)=O)c1    CNC(=O)c1cccc([N-]C(C)=O)c1    285.9
[CH2]C(=O)Nc1cccc(C(=O)NC)c1  [CH2-]C(=O)Nc1cccc(C(=O)NC)c1  211.0
C[N]C(=O)c1cccc(OC(C)=O)c1    C[N-]C(=O)c1cccc(OC(C)=O)c1    291.9
[CH2]C(=O)Oc1cccc(C(=O)NC)c1  [CH2-]C(=O)Oc1cccc(C(=O)NC)c1  235.4